**Computed isomers (gas phase, 298.15 K)**

C14H22F2N2 (±0.3 kcal/mol):

isomer: enthalpy above the lowest of these (kcal/mol)
C#C[C@H]1C[C@H]2[C@@H](C1)NCC[C@H](NC)C[C@@H]2C(F)F: 1.3
C#C[C@H]1C[C@H]2[C@@H](C1)NCC[C@@H](NC)C[C@H]2C(F)F: 0.0
C#C[C@H]1C[C@H]2[C@H](C(F)F)C[C@H](NC)CCN[C@H]2C1: 0.0
C#C[C@H]1C[C@@H]2[C@H](C1)NCC[C@H](NC)C[C@@H]2C(F)F: 0.0

C15H22N2O2S (±0.3 kcal/mol):

CO[C@H](O)[C@@H]([C@H]1CC[C@H]1C#Cc1ncsn1)C(C)(C)C: 2.1
CO[C@H](O)[C@H]([C@H]1CC[C@@H]1C#Cc1ncsn1)C(C)(C)C: 1.5
CO[C@H](O)[C@H]([C@@H]1CC[C@@H]1C#Cc1ncsn1)C(C)(C)C: 1.0
CO[C@H](O)[C@H]([C@@H]1CC[C@H]1C#Cc1ncsn1)C(C)(C)C: 0.0

C2H2N4OS (±0.18 kcal/mol):

O/N=C/c1nnns1: 0.7
O/N=C\c1nnns1: 0.0

C8H11N3O3 (±0.2 kcal/mol):

CC(=O)Nc1c(CN)coc1/C=N\O: 1.3
CC(=O)Nc1c(CN)coc1/C=N/O: 0.0

C6H9F2P (±0.4 kcal/mol):

CP(C)[C@H]1C=C1C(F)F: 20.1
CP(C)CC#CC(F)F: 0.0

C9H15NO3 (±0.2 kcal/mol):

COC(=O)/C=N/C(=O)CC(C)(C)C: 1.3
COC(=O)/C=N\C(=O)CC(C)(C)C: 0.0